Bonds broken and formed (calculated, gas phase, 298.15 K, bond dissociation enthalpies in kJ/mol, ±2 kJ/mol):

C=CC(=N)Cc1cccs1 + hydrogen peroxide (OO) -> 2-hydroxythiophene (Oc1cccs1) + C=CC(=N)CO; broken C-C in C=CC(=N)Cc1cccs1 419, O-O in hydrogen peroxide (OO) 210; formed C-O in 2-hydroxythiophene (Oc1cccs1) 463, C-O in C=CC(=N)CO 369; ΔH 629 - 832 = -203 kJ/mol

CC(=O)CNC(=O)CN(C)C + hydrogen chloride (Cl) -> acetyl chloride (CC(=O)Cl) + CNC(=O)CN(C)C; broken C-C in CC(=O)CNC(=O)CN(C)C 324, Cl-H in hydrogen chloride (Cl) 431; formed C-Cl in acetyl chloride (CC(=O)Cl) 352, C-H in CNC(=O)CN(C)C 389; ΔH 755 - 741 = 14 kJ/mol